Acidities of CS(=O)(=O)c1cc(O)nnn1, computed (isolated molecules, 298.15 K, ±0.5 kcal/mol):

| ion formed | atom | deprotonation enthalpy (kcal/mol) |
| --- | --- | --- |
| CS(=O)(=O)c1cc([O-])nnn1 | O | 317.6 |
| [CH2-]S(=O)(=O)c1cc(O)nnn1 | C | 350.8 |